Computed positions (bohr), a relaxed molecule. Atoms in the order of the SMILES, hydrogens last

**CC(=O)O[C@@H]1CC[C@H]1c1ccco1**

Double bond: C2=O3
Aromatic bonds: C9:C10, C9:O13, C10:C11, C11:C12, C12:O13

Angles: C1–C2–O3 126°, C1–C2–O4 111°, O3–C2–O4 123°, C2–O4–C5 115°, O4–C5–C6 119°, O4–C5–C8 113°, C6–C5–C8 89°, C5–C6–C7 87°, C6–C7–C8 88°, C5–C8–C7 87°, C5–C8–C9 119°, C7–C8–C9 120°, C8–C9–C10 134°, C8–C9–O13 117°, C10–C9–O13 110°, C9–C10–C11 107°, C10–C11–C12 106°, C11–C12–O13 111°, C9–O13–C12 107°

atom x y z
C1 -2.459 -0.173 -7.091
C2 -0.949 -1.438 -5.055
O3 0.570 -3.101 -5.368
O4 -1.506 -0.462 -2.770
C5 -0.130 -1.525 -0.714
C6 -0.947 -4.099 0.330
C7 -0.501 -2.999 3.001
C8 -0.766 -0.315 1.843
C9 0.799 1.788 2.789
C10 0.275 4.191 3.523
C11 2.636 5.314 4.227
C12 4.409 3.506 3.869
O13 3.332 1.341 2.991
H14 -2.060 -1.069 -8.891
H15 -1.966 1.821 -7.172
H16 -4.465 -0.304 -6.658
H17 1.885 -1.471 -1.120
H18 -2.954 -4.401 -0.022
H19 0.125 -5.742 -0.262
H20 1.422 -3.323 3.648
H21 -1.825 -3.501 4.486
H22 -2.742 0.262 1.831
H23 -1.566 5.052 3.549
H24 2.964 7.201 4.906
H25 6.420 3.450 4.131